Isomers, computed (isolated molecules, 298.15 K)

C8H10O2S (±0.2 kcal/mol):

| isomer | relative enthalpy (kcal/mol) |
| --- | --- |
| CC#C/C(O)=C\C(=O)CSC | 9.1 |
| CC#C/C(O)=C/C(=O)CSC | 0.0 |

C8H13NO (±0.2 kcal/mol):

| isomer | relative enthalpy (kcal/mol) |
| --- | --- |
| C=CC/C(=N/O)C1CCC1 | 1.0 |
| C=CC/C(=N\O)C1CCC1 | 0.0 |

C9H13F3S (±0.2 kcal/mol):

| isomer | relative enthalpy (kcal/mol) |
| --- | --- |
| FC(F)(F)[C@]12CCSCC[C@@H]1CC2 | 1.2 |
| FC(F)(F)[C@]12CCSCC[C@H]1CC2 | 0.0 |

C8H14N2O (±0.5 kcal/mol):

| isomer | relative enthalpy (kcal/mol) |
| --- | --- |
| C=CC[C@H]1NC(=O)[C@@H]1N(C)C | 11.9 |
| C=CC[C@H]1C(=O)N[C@@H]1N(C)C | 9.4 |
| CN(C)[C@H]1CCC[C@H](C#N)O1 | 0.0 |